Enthalpies of isomers (calculated, isolated molecules, 298.15 K)

C13H19NO2 (±3 kJ/mol)

isomer: relative enthalpy (kJ/mol)
CC(C)(C)CNC(=O)OCc1ccccc1: 0
CCC[C@H](CO)C(=O)NCc1ccccc1: 39
COC(=O)CNc1cccc(C(C)(C)C)c1: 54
CN(C)[C@H]1CCOc2cc(CCO)ccc21: 149
CO/C(CC(C)C)=N/COc1ccccc1: 151

C5H9N (±1.2 kJ/mol)

NCC1=CCC1: 0
C=CN1C[C@H]1C: 15
C#CCCCN: 19

C9H16OS2 (±0.9 kJ/mol)

OC[C@]12CCCS[C@@H]1CCCS2: 0
OC[C@]12CCCS[C@H]1CCCS2: 19

C10H14O2 (±0.9 kJ/mol)

C#CC/C=C\O[C@H](C=C)COC: 0
C#CC/C=C/O[C@H](C=C)COC: 2

C13H27N3 (±1.1 kJ/mol)

CC(C)[C@]12CCCCC[C@@H]1[C@@H](NN)NCC2: 0
CC(C)[C@]12CCCCC[C@@H]1[C@H](NN)NCC2: 7
CC(C)[C@]12CCCCC[C@H]1[C@@H](NN)NCC2: 10
CC(C)[C@]12CCCCC[C@H]1[C@H](NN)NCC2: 15

C7H12O (±0.8 kJ/mol)

CC/C=C/C=C/CO: 0
CC/C=C\C=C\CO: 6
CC/C=C/C=C\CO: 7
CC/C=C\C=C/CO: 13

C17H35N4P (±1.3 kJ/mol)

C[C@H]1CCCC[C@](N)(/C=N/[C@H]2CNCCN(C)[C@@H]2P(C)C)C1: 0
C[C@H]1CCCC[C@](N)(/C=N/[C@@H]2CNCCN(C)[C@H]2P(C)C)C1: 1
C[C@H]1CCCC[C@](N)(/C=N\[C@H]2CNCCN(C)[C@@H]2P(C)C)C1: 31
C[C@H]1CCCC[C@](N)(/C=N\[C@H]2CNCCN(C)[C@H]2P(C)C)C1: 35

C9H17NOSi (±0.9 kJ/mol)

C[Si](C)(C)/C(=C\C(N)=O)C1CC1: 0
C[Si](C)(C)/C(=C/C(N)=O)C1CC1: 9